Computed geometry (isolated molecules, Å, at the energy minimum)

4
C2HF
C 0.5385 -0.2847 0.2335
C -0.4485 0.2383 -0.1943
H 1.4111 -0.7485 0.6154
F -1.5011 0.7948 -0.6546
SMILES: C#CF

11
C4H5NO
H 0.6583 2.2845 0.6595
C 0.7828 0.1934 0.9006
O 1.5779 0.2286 1.8109
H 0.6958 -1.8412 0.9076
N 0.3208 -1.0328 0.4381
C -1.3269 -1.3451 -1.4836
H -2.0082 -1.4755 -2.2858
C 0.2297 1.4006 0.2020
H -0.8557 1.4214 0.2848
C -0.5489 -1.2028 -0.5757
H 0.4745 1.3689 -0.8585
SMILES: C#CNC(C)=O